# Computed reaction enthalpies from bond strengths (isolated molecules, 298.15 K, bond dissociation enthalpies in kJ/mol, machine-learned potential, ±2 kJ/mol)

O=C(Cc1ccc(Cl)cc1)OO + C -> COOC(=O)Cc1ccc(Cl)cc1 + [H][H]
Broken: O-H in O=C(Cc1ccc(Cl)cc1)OO 406, C-H in C 438
Formed: O-C in COOC(=O)Cc1ccc(Cl)cc1 315, H-H in [H][H] 435
ΔH = 844 - 750 = 94 kJ/mol